**Computed reaction enthalpies from bond strengths (isolated molecules, 298.15 K, bond dissociation enthalpies in kJ/mol, from a machine-learned potential, ±1.8 kJ/mol)**

CN=CCCl + hydrogen bromide (Br) -> CN=CCBr + hydrogen chloride (Cl); broken C-Cl in CN=CCCl 301, Br-H in hydrogen bromide (Br) 365; formed C-Br in CN=CCBr 246, Cl-H in hydrogen chloride (Cl) 431; ΔH 666 - 677 = -11 kJ/mol